Computed interaction energies (isolated molecules, molecules kept rigid in the shapes that they have in contact, zero with the same shapes far apart, from a machine-learned potential, ±0.1 kcal/mol)

C#CC=S and Fc1ccccc1, S···C

distance (Å): energy (kcal/mol)
3.03: -1.5
3.23: -3.2
3.43: -3.6
3.63: -3.3
3.83: -2.9
4.13: -2.2
4.43: -1.6
4.93: -0.8
5.43: -0.4
6.43: -0.1
7.43: 0.0
9.43: 0.0

[C-]#[N+]CS and COC, S···O

2.95: -3.2
3.15: -5.8
3.35: -6.4
3.55: -6.0
3.75: -5.3
4.05: -4.2
4.35: -3.2
4.85: -2.0
5.35: -1.3
6.35: -0.6
7.35: -0.3
9.35: -0.1

C/N=C/CCF and CNC, N···H

1.83: -3.2
2.03: -5.4
2.23: -5.9
2.43: -5.6
2.63: -5.0
2.93: -3.9
3.23: -3.0
3.73: -1.8
4.23: -1.1
5.23: -0.5
6.23: -0.2
8.23: -0.1

OO and NN, H···N

1.45: -2.4
1.65: -9.1
1.85: -10.5
2.05: -9.8
2.25: -8.3
2.55: -6.1
2.85: -4.4
3.35: -2.5
3.85: -1.5
4.85: -0.6
5.85: -0.3
7.85: -0.1

CSCC(C)C and C#C, S···H

2.28: -1.5
2.48: -3.1
2.68: -3.5
2.88: -3.3
3.08: -2.9
3.38: -2.2
3.68: -1.6
4.18: -1.0
4.68: -0.6
5.68: -0.2
6.68: -0.1
8.68: 0.0

C#CCSSC and CC(C)=O, S···O

3.10: -3.7
3.30: -5.2
3.50: -5.6
3.70: -5.4
3.90: -4.9
4.20: -3.9
4.50: -3.1
5.00: -2.0
5.50: -1.3
6.50: -0.6
7.50: -0.3
9.50: -0.1